Calculated positions (Å) and forces (eV/Å, ±0.009), a distorted molecule. Atoms in the order of the SMILES, hydrogens last

NC[C@H](CC=O)CC1CCC1

Energy above the relaxed shape: 2.66 eV

atom	x (Å)	y (Å)	z (Å)	Fx (eV/Å)	Fy (eV/Å)	Fz (eV/Å)
N1	2.42	1.74	-1.04	0.28	-5.42	-1.81
C2	1.02	1.34	-0.85	3.40	-5.02	-3.52
C3	1.05	-0.23	-0.42	-3.44	4.41	5.04
C4	1.80	-1.16	-1.18	3.46	2.36	-4.13
C5	1.49	-1.13	-2.67	-4.22	-2.42	2.07
O6	1.84	-0.35	-3.47	2.42	2.64	-2.04
C7	-0.47	-0.67	-0.23	-0.69	-0.23	-0.02
C8	-1.37	0.12	0.81	3.42	1.59	-2.74
C9	-0.90	0.17	2.28	1.18	-2.74	-0.56
C10	-2.40	0.08	2.55	-0.97	-0.52	4.18
C11	-2.72	-0.39	1.17	4.65	-2.78	2.50
H12	2.76	1.35	-1.99	-0.71	0.71	2.06
H13	2.50	2.66	-1.13	0.34	4.93	-0.30
H14	0.47	1.37	-1.79	-0.41	0.28	-0.25
H15	0.62	1.93	-0.18	-2.09	2.37	3.39
H16	1.57	-0.18	0.66	-1.22	-0.24	-2.05
H17	1.75	-2.07	-0.77	-0.10	-3.40	1.16
H18	2.82	-0.76	-1.19	0.37	-0.46	0.41
H19	0.58	-1.71	-2.98	0.53	-0.63	0.29
H20	-1.01	-0.59	-1.23	0.70	-0.24	1.03
H21	-0.49	-1.75	0.09	0.00	0.76	-0.36
H22	-1.40	1.16	0.46	-0.31	-0.02	-0.11
H23	-0.17	0.93	2.68	-1.18	-0.63	-0.44
H24	-0.44	-0.89	2.41	-0.48	1.63	0.38
H25	-2.73	-0.56	3.47	0.45	0.97	-1.56
H26	-2.76	1.08	2.76	-0.43	0.35	-0.16
H27	-2.67	-1.46	1.07	-0.18	-0.47	0.34
H28	-3.51	-0.09	0.71	-4.76	2.23	-2.80